Bonds broken and formed, calculated (isolated molecules, 298.15 K, bond dissociation enthalpies in kcal/mol, from a machine-learned potential, ±0.6 kcal/mol)

C=CC(NC=CC1CO1)OC(C)=O + ClCl -> Cl + C=CC(NC=CC1(Cl)CO1)OC(C)=O
Broken: H-C in C=CC(NC=CC1CO1)OC(C)=O 93.6, Cl-Cl in ClCl 57.8
Formed: H-Cl in Cl 103.0, C-Cl in C=CC(NC=CC1(Cl)CO1)OC(C)=O 79.5
ΔH = 151.4 - 182.5 = -31.1 kcal/mol